# Calculated dissociation curves (gas phase, molecules kept rigid in the shapes that they have in contact, zero with the same shapes far apart, from a machine-learned potential, ±0.1 kcal/mol)

## CS(=O)(=O)CF and aniline (Nc1ccccc1), S···C

distance (Å): interaction energy (kcal/mol)
3.14: -4.4
3.34: -7.6
3.54: -8.3
3.74: -7.9
3.94: -7.0
4.24: -5.5
4.54: -4.3
5.04: -2.7
5.54: -1.8
6.54: -0.9
7.54: -0.5
9.54: -0.2

## CCCC#CF and toluene (Cc1ccccc1), C···C

3.10: -2.3
3.30: -4.1
3.50: -4.5
3.70: -4.3
3.90: -3.7
4.20: -2.9
4.50: -2.2
5.00: -1.3
5.50: -0.8
6.50: -0.3
7.50: -0.2
9.50: -0.1

## methoxide (C[O-]) and dimethyl sulfone (CS(C)(=O)=O), O···H

1.47: -26.4
1.67: -31.6
1.87: -32.8
2.07: -32.0
2.27: -30.1
2.57: -26.6
2.87: -23.0
3.37: -17.7
3.87: -13.7
4.87: -8.8
5.87: -6.0
7.87: -3.1